## Electron affinities of radicals, calculated (isolated molecules, 298.15 K, from a machine-learned potential, ±0.02 eV)

radical,anion,electron affinity (eV)
C=CC([O])Cc1ccccc1,C=CC([O-])Cc1ccccc1,2.365
O=S(=O)([N]C1CCSCC1)C1CCCN1,O=S(=O)([N-]C1CCSCC1)C1CCCN1,3.229
O=S(=O)(NC1CCSCC1)[C]1CCCN1,O=S(=O)(NC1CCSCC1)[C-]1CCCN1,1.424
CC(C)[CH]C(=O)CC#N,CC(C)[CH-]C(=O)CC#N,2.340
CC(C)CC(=O)[CH]C#N,CC(C)CC(=O)[CH-]C#N,2.923